Bond lengths and angles (computed, isolated molecules, atoms numbered as in the SMILES, hydrogens last)

**O=CC(O)(O)CS**

bond: length (Å)
- O1=C2: 1.204
- C2-C3: 1.527
- C3-O4: 1.389
- C3-O5: 1.399
- C3-C6: 1.526
- C6-S7: 1.810
- C2-H8: 1.100
- O4-H9: 0.966
- O5-H10: 0.967
- C6-H11: 1.087
- C6-H12: 1.089
- S7-H13: 1.338

angle: value (degrees)
- O1-C2-C3: 121.7
- C2-C3-O4: 110.1
- C2-C3-O5: 103.3
- C2-C3-C6: 110.7
- O4-C3-O5: 113.2
- O4-C3-C6: 108.1
- O5-C3-C6: 111.4
- C3-C6-S7: 111.5

**O=[N+]([O-])C(O)(O)CCO**

bond: length (Å)
- O1=N2: 1.220
- N2-O3: 1.215
- N2-C4: 1.550
- C4-O5: 1.379
- C4-O6: 1.371
- C4-C7: 1.514
- C7-C8: 1.514
- C8-O9: 1.432
- O5-H10: 0.970
- O6-H11: 0.965
- C7-H12: 1.086
- C7-H13: 1.088
- C8-H14: 1.090
- C8-H15: 1.090
- O9-H16: 0.958

angle: value (degrees)
- O1-N2-O3: 126.1
- O1-N2-C4: 115.5
- O3-N2-C4: 118.4
- N2-C4-O5: 101.8
- N2-C4-O6: 107.1
- N2-C4-C7: 110.1
- O5-C4-O6: 113.6
- O5-C4-C7: 114.5
- O6-C4-C7: 109.2
- C4-C7-C8: 111.1
- C7-C8-O9: 107.6

**O=[N+]([O-])C(O)(O)COc1ccccc1**

bond: length (Å)
- O1=N2: 1.224
- N2-O3: 1.210
- N2-C4: 1.574
- C4-O5: 1.364
- C4-O6: 1.365
- C4-C7: 1.514
- C7-O8: 1.405
- O8-C9: 1.367
- C9:C10: 1.390
- C10:C11: 1.395
- C11:C12: 1.386
- C12:C13: 1.394
- C13:C14: 1.385
- C14:C9: 1.394
- O5-H15: 0.970
- O6-H16: 0.963
- C7-H17: 1.092
- C7-H18: 1.091
- C10-H19: 1.079
- C11-H20: 1.081
- C12-H21: 1.080
- C13-H22: 1.081
- C14-H23: 1.080

angle: value (degrees)
- O1-N2-O3: 126.4
- O1-N2-C4: 117.0
- O3-N2-C4: 116.7
- N2-C4-O5: 106.8
- N2-C4-O6: 109.0
- N2-C4-C7: 106.0
- O5-C4-O6: 111.8
- O5-C4-C7: 114.7
- O6-C4-C7: 108.3
- C4-C7-O8: 106.2
- C7-O8-C9: 117.3
- O8-C9-C10: 123.9
- O8-C9-C14: 115.5
- C10-C9-C14: 120.6